**Electron affinities of radicals (computed, gas phase, 298.15 K, machine-learned potential, ±0.6 kcal/mol)**

radical	anion	electron affinity (kcal/mol)
[CH2]C(=O)ON1CC(S(C)(=O)=O)CC1=O	[CH2-]C(=O)ON1CC(S(C)(=O)=O)CC1=O	63.6
CC(=O)ON1C[C](S(C)(=O)=O)CC1=O	CC(=O)ON1C[C-](S(C)(=O)=O)CC1=O	59.4
[CH2]S(=O)(=O)C1CC(=O)N(OC(C)=O)C1	[CH2-]S(=O)(=O)C1CC(=O)N(OC(C)=O)C1	65.1
CC(=O)ON1CC(S(C)(=O)=O)[CH]C1=O	CC(=O)ON1CC(S(C)(=O)=O)[CH-]C1=O	68.4